## Proton affinities of COCS(=O)(=O)O, computed (isolated molecules, 298.15 K, machine-learned potential, ±0.019 eV)

ion formed: atom; proton affinity (eV)
COCS(=O)(O)=[OH+]: O; 7.899
C[OH+]CS(=O)(=O)O: O; 7.783